**Geometry of C#Cc1cccnc1NC(=O)C[C@@H](C)C[C@@H](C)O, C14H18N2O2 (computed, isolated molecules, Å, at the energy minimum)**

36
C#Cc1cccnc1NC(=O)C[C@@H](C)C[C@@H](C)O C14H18N2O2
N 1.487 -0.026 -0.249
N 0.438 -2.088 -0.716
H 1.863 -4.497 -4.016
H -0.656 2.602 0.404
H 0.010 -0.732 1.651
C -3.027 -0.539 0.000
C 3.333 0.718 -1.597
H -1.172 3.010 3.379
C -0.765 2.220 1.429
H -1.988 3.878 2.068
H 2.465 1.745 0.081
H -2.908 -1.417 -0.634
C -1.686 0.001 0.487
C 1.393 -1.127 -0.986
H -0.250 4.096 2.336
H -1.518 -1.558 1.963
O 0.472 1.666 1.852
H 3.909 -0.608 -3.199
O -1.157 -3.297 0.256
C 2.438 0.869 -0.555
C 1.983 -3.598 -3.463
H 0.724 0.987 1.209
H -1.113 0.343 -0.381
C -0.558 -2.241 0.251
H -2.059 0.841 2.447
C 2.134 -2.571 -2.846
C 3.239 -0.432 -2.370
C 2.265 -1.376 -2.079
H -3.563 0.222 -0.565
H -3.648 -0.829 0.850
C -1.894 1.196 1.425
C -0.892 -1.118 1.187
C -1.065 3.375 2.358
H -2.804 1.722 1.121
H 0.492 -2.908 -1.305
H 4.078 1.472 -1.795

Rotational constants (GHz): 0.592, 0.301, 0.216